## Conformers, computed (gas phase, atoms numbered as in the SMILES, hydrogens last, from a machine-learned potential, ±0.1 kcal/mol)

### O=[N+]([O-])/C=C/C=C/C=C/c1ccc(Cl)cc1

conformer	shape	energy above the lowest (kcal/mol)
1	O1-N2-C4-C5 179°; C4-C5-C6-C7 179°; C6-C7-C8-C9 179°; C8-C9-C10-C11 178°	0.00
2	O1-N2-C4-C5 -180°; C4-C5-C6-C7 -8°; C6-C7-C8-C9 -179°; C8-C9-C10-C11 5°	3.33
3	O1-N2-C4-C5 179°; C4-C5-C6-C7 180°; C6-C7-C8-C9 -24°; C8-C9-C10-C11 171°	3.35
4	O1-N2-C4-C5 1°; C4-C5-C6-C7 -27°; C6-C7-C8-C9 -28°; C8-C9-C10-C11 -11°	6.58
5	O1-N2-C4-C5 -2°; C4-C5-C6-C7 8°; C6-C7-C8-C9 -24°; C8-C9-C10-C11 -12°	6.98

### CS[C@H]1CC[C@H]([C@H](C)NN)C[C@H](P(C)C)[C@H]1N

conformer	shape	energy above the lowest (kcal/mol)
1	C1-S2-C3-C4 -41°; C5-C6-C7-C8 -74°; C6-C7-N9-N10 -71°; C7-N9-N10-H32 -87°; C11-C12-P13-C14 60°	0.00
2	C1-S2-C3-C4 -176°; C5-C6-C7-C8 -75°; C6-C7-N9-N10 -71°; C7-N9-N10-H32 -86°; C11-C12-P13-C14 59°	1.52
3	C1-S2-C3-C4 74°; C5-C6-C7-C8 62°; C6-C7-N9-N10 -168°; C7-N9-N10-H32 154°; C11-C12-P13-C14 -43°	1.81
4	C1-S2-C3-C4 -40°; C5-C6-C7-C8 62°; C6-C7-N9-N10 -167°; C7-N9-N10-H32 85°; C11-C12-P13-C14 -42°	2.12
5	C1-S2-C3-C4 164°; C5-C6-C7-C8 -176°; C6-C7-N9-N10 -169°; C7-N9-N10-H32 86°; C11-C12-P13-C14 155°	2.89

### CS[C@H]1CC[C@H]([C@H](C)NN)C[C@@H](P(C)C)[C@@H]1N

conformer	shape	energy above the lowest (kcal/mol)
1	C1-S2-C3-C4 -56°; C5-C6-C7-C8 59°; C6-C7-N9-N10 -167°; C7-N9-N10-H32 30°; C11-C12-P13-C14 -56°	0.00
2	C1-S2-C3-C4 -56°; C5-C6-C7-C8 -79°; C6-C7-N9-N10 -172°; C7-N9-N10-H32 86°; C11-C12-P13-C14 -159°	0.17
3	C1-S2-C3-C4 -58°; C5-C6-C7-C8 -70°; C6-C7-N9-N10 -72°; C7-N9-N10-H32 -29°; C11-C12-P13-C14 42°	0.68
4	C1-S2-C3-C4 -56°; C5-C6-C7-C8 173°; C6-C7-N9-N10 68°; C7-N9-N10-H32 -86°; C11-C12-P13-C14 -157°	1.55
5	C1-S2-C3-C4 -57°; C5-C6-C7-C8 51°; C6-C7-N9-N10 78°; C7-N9-N10-H32 -155°; C11-C12-P13-C14 -55°	2.92

### CS[C@H]1CC[C@H]([C@@H](C)NN)C[C@H](P(C)C)[C@@H]1N

conformer	shape	energy above the lowest (kcal/mol)
1	C1-S2-C3-C4 163°; C5-C6-C7-C8 -55°; C6-C7-N9-N10 74°; C7-N9-N10-H32 -88°; C11-C12-P13-C14 66°	0.00
2	C1-S2-C3-C4 54°; C5-C6-C7-C8 -52°; C6-C7-N9-N10 60°; C7-N9-N10-H32 -32°; C11-C12-P13-C14 162°	0.43
3	C1-S2-C3-C4 162°; C5-C6-C7-C8 -52°; C6-C7-N9-N10 73°; C7-N9-N10-H32 88°; C11-C12-P13-C14 -35°	1.65
4	C1-S2-C3-C4 161°; C5-C6-C7-C8 -57°; C6-C7-N9-N10 168°; C7-N9-N10-H32 -84°; C11-C12-P13-C14 172°	2.31
5	C1-S2-C3-C4 162°; C5-C6-C7-C8 174°; C6-C7-N9-N10 93°; C7-N9-N10-H32 85°; C11-C12-P13-C14 171°	2.37

### CS[C@H]1CC[C@H]([C@@H](C)NN)C[C@@H](P(C)C)[C@H]1N

conformer	shape	energy above the lowest (kcal/mol)
1	C1-S2-C3-C4 163°; C5-C6-C7-C8 68°; C6-C7-N9-N10 -55°; C7-N9-N10-H32 -88°; C11-C12-P13-C14 -155°	0.00
2	C1-S2-C3-C4 163°; C5-C6-C7-C8 -51°; C6-C7-N9-N10 71°; C7-N9-N10-H32 85°; C11-C12-P13-C14 -160°	0.62
3	C1-S2-C3-C4 62°; C5-C6-C7-C8 -56°; C6-C7-N9-N10 72°; C7-N9-N10-H32 29°; C11-C12-P13-C14 -65°	1.43
4	C1-S2-C3-C4 60°; C5-C6-C7-C8 65°; C6-C7-N9-N10 173°; C7-N9-N10-H32 -85°; C11-C12-P13-C14 -155°	2.02
5	C1-S2-C3-C4 62°; C5-C6-C7-C8 -36°; C6-C7-N9-N10 -51°; C7-N9-N10-H32 -82°; C11-C12-P13-C14 -156°	3.84

### CS[C@H]1OCC[C@H]2CC[C@@H](C(=O)Nc3nnon3)[C@@H]21

conformer	shape	energy above the lowest (kcal/mol)
1	C1-S2-C3-O4 -62°; C9-C10-C11-O12 30°; C10-C11-N13-C14 -173°; C11-N13-C14-N15 -55°; S2 on C3 equatorial; C8 on C7 equatorial; C10 on C19 equatorial	0.00
2	C1-S2-C3-O4 68°; C9-C10-C11-O12 28°; C10-C11-N13-C14 -172°; C11-N13-C14-N15 167°; S2 on C3 equatorial; C8 on C7 equatorial; C10 on C19 equatorial	0.65
3	C1-S2-C3-O4 66°; C9-C10-C11-O12 36°; C10-C11-N13-C14 -7°; C11-N13-C14-N15 -162°	1.48
4	C1-S2-C3-O4 66°; C9-C10-C11-O12 9°; C10-C11-N13-C14 -175°; C11-N13-C14-N15 175°	2.04
5	C1-S2-C3-O4 63°; C9-C10-C11-O12 95°; C10-C11-N13-C14 1°; C11-N13-C14-N15 -177°	2.85